**Calculated isomers (gas phase, 298.15 K)**

C5H9BF2O4 (±0.5 kcal/mol)

isomer	ΔH relative to the lowest isomer listed (kcal/mol)
O=C(CB(O)O)C[C@H](O)C(F)F	6.3
CC(=O)O[C@H](CC(F)F)B(O)O	0.0

C14H22N4 (±0.3 kcal/mol)

isomer	ΔH relative to the lowest isomer listed (kcal/mol)
c1cc(CN[C@H]2CCCN[C@@H]3CNC[C@H]32)ccn1	4.3
c1cc(CN[C@H]2CCCN[C@H]3CNC[C@H]23)ccn1	3.7
c1cc(CN[C@H]2CCCN[C@@H]3CNC[C@@H]32)ccn1	2.9
c1cc(CN[C@H]2CCCN[C@H]3CNC[C@@H]23)ccn1	0.0

C7H6FN3 (±0.5 kcal/mol)

isomer	ΔH relative to the lowest isomer listed (kcal/mol)
[N-]=[N+]=NCc1ccc(F)cc1	55.8
Nc1nc2ccc(F)cc2[nH]1	0.0
Nc1ccc2nc(F)[nH]c2c1	4.6

C13H22N4O5 (±0.9 kcal/mol)

isomer	ΔH relative to the lowest isomer listed (kcal/mol)
O=C(COC[C@H](C(O)O)n1nnnc1CO)C1CCCCC1	7.3
CCO[C@]1(OCN(C)c2[nH]ncc2OC)CCN(C(=O)O)C1	0.0